# Electron affinities of radicals, calculated (gas phase, 298.15 K, machine-learned potential, ±0.4 kcal/mol)

| radical | anion | electron affinity (kcal/mol) |
| --- | --- | --- |
| [NH]N=COC(F)(F)F | [NH-]N=COC(F)(F)F | 41.6 |
| [NH]N=CS | [NH-]N=CS | 32.1 |
| NN=C[S] | NN=C[S-] | 54.4 |
| [NH]N=C[N+](=O)[O-] | [NH-]N=C[N+](=O)[O-] | 67.7 |